Reaction energies (computed, gas phase, 298.15 K, ±0.03 eV)

reaction	type	ΔH (eV)	Gibbs energy of reaction (eV)
CSC1CCC(O)C1 → CSC1CC=CC1 + O	loss of water	0.409	-0.097
CSC1CCC(O)C1 → CSC1CCC(=O)C1 + [H][H]	loss of hydrogen from the alcohol	0.543	0.150
CSC1CCC(O)C1 + OO → CS(=O)C1CCC(O)C1 + O	oxidation of the sulfur atom with hydrogen peroxide	-2.477	-2.371
CSC1CCC(O)C1 → CSC1C=CCC1 + O	loss of water	0.360	-0.126
CSC1CCC(O)C1 + ClCl → CSC1CC(O)CC1Cl + Cl	chlorination of a saturated carbon	-1.349	-1.316
CSC1CCC(O)C1 + ClCl → CSC1(Cl)CCC(O)C1 + Cl	chlorination of a saturated carbon	-1.377	-1.334
C=C(C)C(N)(C#N)CC + C=CC=C → CCC(N)(C#N)C1(C)CC=CCC1	Diels-Alder reaction with 1,3-butadiene	-1.606	-0.931
C=C(C)C(N)(C#N)CC + ClCl → C=C(CCl)C(N)(C#N)CC + Cl	chlorination of a saturated carbon	-1.104	-1.080
C=C(C)C(N)(C#N)CC + Br → CCC(N)(C#N)C(C)CBr	addition of hydrogen bromide to the C=C bond	-0.617	-0.144
C=C(C)C(N)(C#N)CC + Cl → CCC(N)(C#N)C(C)(C)Cl	addition of hydrogen chloride to the C=C bond	-0.677	-0.187
C=C(C)C(N)(C#N)CC + O → C=C(C)C(N)(CC)C(N)=O	addition of water to the C≡N bond	-0.826	-0.308
C=C(C)C(N)(C#N)CC + BrBr → CCC(N)(C#N)C(C)(Br)CBr	addition of bromine to the C=C bond	-1.054	-0.540
C=C(C)C(N)(C#N)CC + Br → CCC(N)(C#N)C(C)(C)Br	addition of hydrogen bromide to the C=C bond	-0.736	-0.245
C=C(C)C(N)(C#N)CC + C → C=C(C)C(C)(N)C#N + CC	exchange of groups with methane	0.156	0.106
COC(=O)C(C)(C)CF + O → CC(C)(CF)C(=O)O + CO	hydrolysis of the C(=O)-O bond	0.218	0.166
COC(=O)C(C)(C)CF + ClCl → CC(C)(CF)C(=O)OCCl + Cl	chlorination of a saturated carbon	-1.238	-1.209
COC(=O)C(C)(C)CF + ClCl → COC(=O)C(C)(CF)CCl + Cl	chlorination of a saturated carbon	-1.226	-1.200
COC(=O)C(C)(C)CF + C → CCF + COC(=O)C(C)C	exchange of groups with methane	0.153	0.040
COC(=O)C(C)(C)CF + C → CC(C)CF + COC(C)=O	exchange of groups with methane	0.139	0.004